A relaxed molecule, calculated positions (Å). Atoms in the order of the SMILES, hydrogens last

C[C@H](N)C[S@@](C)=O

atom x y z
C1 -0.633 1.632 -1.642
C2 0.047 0.370 -1.142
N3 -0.643 -0.793 -1.691
C4 -0.022 0.299 0.380
S5 1.184 -0.881 1.020
C6 0.604 -0.858 2.717
O7 0.836 -2.218 0.471
H8 -0.124 2.525 -1.280
H9 -0.627 1.657 -2.732
H10 -1.671 1.652 -1.312
H11 1.109 0.412 -1.428
H12 -0.235 -1.644 -1.319
H13 -0.542 -0.812 -2.697
H14 0.231 1.261 0.830
H15 -1.019 -0.015 0.693
H16 1.222 -1.558 3.273
H17 0.718 0.145 3.125
H18 -0.436 -1.176 2.735